Isomers (calculated, gas phase, 298.15 K)

C10H13N5O5S2 (±4 kJ/mol):

isomer	enthalpy above the lowest of these (kJ/mol)
Cc1onc(N(COCCS)c2csnn2)c1OC[N+](=O)[O-]	524.3
CC(=O)N[C@]1(S(N)(=O)=O)CCS[C@H]1OC(=O)c1cnncn1	0.0

C8H12O4 (±2 kJ/mol):

isomer	enthalpy above the lowest of these (kJ/mol)
CC(=O)[C@H]1CCC[C@@H]1C(=O)OO	342.9
CC[C@H]1C(=O)OC[C@H]1OC(C)=O	84.6
CC(C)[C@H]1COC(=O)[C@@H]1C(=O)O	59.1
CC(=O)O[C@H]1CCC[C@@H]1C(=O)O	42.0
O=C(O)[C@H]1CCCC[C@@H]1C(=O)O	0.0

C6H8N2O5 (±1 kJ/mol):

isomer	enthalpy above the lowest of these (kJ/mol)
O=C1CC[C@H]([N+](=O)[O-])C[C@@H]1[N+](=O)[O-]	6.9
O=C1CC[C@H]([N+](=O)[O-])C[C@H]1[N+](=O)[O-]	0.0

C7H11FO2 (±0.8 kJ/mol):

isomer	enthalpy above the lowest of these (kJ/mol)
C[C@H]1[C@@H](C=O)OCC[C@H]1F	3.5
C[C@@H]1[C@@H](C=O)OCC[C@H]1F	0.3
C[C@H]1[C@@H](F)CCO[C@@H]1C=O	0.0
C[C@H]1[C@H](F)CCO[C@H]1C=O	0.0

C4H8ClNS (±0.7 kJ/mol):

isomer	enthalpy above the lowest of these (kJ/mol)
CS/C=N\CCCl	7.9
CS/C=N/CCCl	0.0

C18H19N5O (±4 kJ/mol):

isomer	enthalpy above the lowest of these (kJ/mol)
c1cc(CCC2CCC2)cc(OCc2nnc3ncncc3n2)c1	306.6
C[C@H](Cc1nc(CCO)cc2cnnnc12)/N=C/c1ccccc1	254.2
Cc1cnnc(NC(=O)c2cccnc2)c1/N=C/[C@H]1CC[C@@H]2C[C@@H]21	233.4
C[C@H](CNC(=O)c1ccncc1)c1nccc2ccc(NN)cc12	72.8
Cc1c(N)c(Nc2ccc3cncnc3c2)c(O)c2c1NCCC2	0.0

C5H4N6O4S (±3 kJ/mol):

isomer	enthalpy above the lowest of these (kJ/mol)
N#Cn1nnc(C(=O)O[C@H](CS)[N+](=O)[O-])n1	374.5
O=C(O)c1nc(S(=O)(=O)c2nnc[nH]2)n[nH]1	0.0

C5H8FNO (±1.5 kJ/mol):

isomer	enthalpy above the lowest of these (kJ/mol)
C/N=C(/C=O)CCF	66.1
CN(/C=C/C=O)CF	54.8
CC(=O)/C=N/CCF	45.9
N[C@H]1CC[C@H](F)C1=O	0.0